**Tautomeric equilibria (calculated, isolated molecules, 298.15 K, machine-learned potential, ±0.5 kcal/mol)**

| tautomer A | tautomer B | ΔH (A to B) (kcal/mol) | ΔG (A to B) (kcal/mol) |
| --- | --- | --- | --- |
| NC(=O)CC=CCC1CC1 | N=C(O)CC=CCC1CC1 | 11.3 | 11.7 |
| NC(=O)CC=CCC1CC1 | NC(O)=CC=CCC1CC1 | 19.3 | 19.1 |
| NC(=O)C1CCCCC1[N+](=O)[O-] | N=C(O)C1CCCCC1[N+](=O)[O-] | 15.2 | 15.3 |
| NC(=O)C1CCCCC1[N+](=O)[O-] | NC(O)=C1CCCCC1[N+](=O)[O-] | 21.3 | 21.8 |
| NC(=O)C1CCCCC1[N+](=O)[O-] | NC(O)=C1CCCCC1=[N+]([O-])O | 23.7 | 24.5 |
| NC(=O)C1CCCCC1[N+](=O)[O-] | NC(=O)C1CCCCC1=[N+]([O-])O | 9.4 | 9.8 |
| CC(=O)NCCc1cccc(C(C)C)c1 | CC(O)=NCCc1cccc(C(C)C)c1 | 12.0 | 13.1 |
| CC(=O)NCCc1cccc(C(C)C)c1 | C=C(O)NCCc1cccc(C(C)C)c1 | 25.1 | 26.1 |
| Nc1c[nH]c(CO)n1 | Nc1cnc(CO)[nH]1 | 2.6 | 2.1 |
| CON1CCC(C(N)=O)CC1 | CON1CCC(=C(N)O)CC1 | 23.8 | 24.6 |
| CON1CCC(C(N)=O)CC1 | CON1CCC(C(=N)O)CC1 | 11.5 | 12.4 |
| CS(=O)(=O)C(=O)CCC(=O)C(=O)O | CS(=O)(=O)C(O)=CCC(=O)C(=O)O | 8.1 | 8.1 |
| CS(=O)(=O)C(=O)CCC(=O)C(=O)O | CS(=O)(=O)C(=O)C=CC(O)=C(O)O | 25.3 | 25.0 |
| CS(=O)(=O)C(=O)CCC(=O)C(=O)O | CS(=O)(=O)C(=O)C=CC(=O)C(O)O | 26.4 | 25.6 |
| CS(=O)(=O)C(=O)CCC(=O)C(=O)O | CS(=O)(=O)C(=O)CC=C(O)C(=O)O | 4.1 | 3.8 |
| O=C(CF)c1cccc(F)c1 | OC(=CF)c1cccc(F)c1 | 7.6 | 8.0 |
| CC(C)C1CC(C(=O)O)CCC1=O | CC(C)C1=C(O)CCC(C(=O)O)C1 | 8.7 | 8.2 |
| CC(C)C1CC(C(=O)O)CCC1=O | CC(C)C1=C(O)CCC(=C(O)O)C1 | 34.7 | 33.5 |
| CC(C)C1CC(C(=O)O)CCC1=O | CC(C)C1CC(=C(O)O)CC=C1O | 35.2 | 34.4 |
| CC(C)C1CC(C(=O)O)CCC1=O | CC(C)C1CC(=C(O)O)CCC1=O | 24.9 | 24.0 |
| O=CCC(=O)C=CBr | O=C(C=CO)C=CBr | -5.3 | -4.1 |
| O=CCC(=O)C=CBr | O=CC=C(O)C=CBr | -5.8 | -4.5 |
| O=C(C=CS)Cc1ccc(C(F)(F)F)cc1 | OC(=Cc1ccc(C(F)(F)F)cc1)CC=S | 12.6 | 12.4 |
| O=C(C=CS)Cc1ccc(C(F)(F)F)cc1 | OC(C=CS)=Cc1ccc(C(F)(F)F)cc1 | 7.9 | 7.7 |
| O=C(C=CS)Cc1ccc(C(F)(F)F)cc1 | OC(=CC=S)Cc1ccc(C(F)(F)F)cc1 | 0.2 | 0.8 |
| O=C(C=CS)Cc1ccc(C(F)(F)F)cc1 | O=C(CC=S)Cc1ccc(C(F)(F)F)cc1 | 6.1 | 5.7 |
| N#CCC(=O)OC(=O)CC#N | N#CC=C(O)OC(=O)CC#N | 11.6 | 11.9 |
| N#CCC(=O)OC(=O)CC#N | N#CC=C(O)OC(O)=CC#N | 26.8 | 27.8 |
| CS(=O)(=O)C(O)C(=O)OCBr | CS(=O)(=O)C(O)=C(O)OCBr | 18.2 | 18.5 |
| CS(=O)(=O)C(O)C(=O)OCBr | CS(=O)(=O)C(=O)C(O)OCBr | 18.3 | 18.1 |